Bond strengths, computed (gas phase, 298.15 K, machine-learned potential, ±1.8 kJ/mol)

OCC=NCF

bond,radicals formed,bond dissociation enthalpy (kJ/mol)
C-H,O[CH]C=NCF + [H],330.7
C-N,[N]=CCO + [CH2]F,352.0
C-O,[OH] + [CH2]C=NCF,355.3
C-H,OCC=N[CH]F + [H],363.5
C-C,[CH2]O + [CH]=NCF,384.0
C-H,OC[C]=NCF + [H],426.1
C-F,[CH2]N=CCO + [F],441.3
O-H,[O]CC=NCF + [H],454.6

OCCC=NCBr

bond,radicals formed,bond dissociation enthalpy (kJ/mol)
C-Br,[CH2]N=CCCO + [Br],243.9
C-N,[N]=CCCO + [CH2]Br,314.4
C-C,[CH2]O + [CH2]C=NCBr,326.1
C-H,OC[CH]C=NCBr + [H],372.2
C-H,OCCC=N[CH]Br + [H],375.6
C-H,O[CH]CC=NCBr + [H],396.6
C-C,[CH2]CO + [CH]=NCBr,397.6
C-O,[OH] + [CH2]CC=NCBr,405.9
C-H,OCC[C]=NCBr + [H],411.0
O-H,[O]CCC=NCBr + [H],453.6

OCCC=NCF

bond,radicals formed,bond dissociation enthalpy (kJ/mol)
C-C,[CH2]O + [CH2]C=NCF,327.1
C-N,[N]=CCCO + [CH2]F,342.9
C-H,OCCC=N[CH]F + [H],361.3
C-H,OC[CH]C=NCF + [H],375.8
C-H,O[CH]CC=NCF + [H],396.8
C-C,[CH2]CO + [CH]=NCF,400.7
C-O,[OH] + [CH2]CC=NCF,407.1
C-H,OCC[C]=NCF + [H],417.6
C-F,[CH2]N=CCCO + [F],438.6
O-H,[O]CCC=NCF + [H],452.0

OCCC=NCS

bond,radicals formed,bond dissociation enthalpy (kJ/mol)
C-S,[CH2]N=CCCO + [SH],263.1
C-N,[N]=CCCO + [CH2]S,291.8
C-C,[CH2]O + [CH2]C=NCS,326.5
C-H,OCCC=N[CH]S + [H],349.5
S-H,OCCC=NC[S] + [H],365.3
C-H,OC[CH]C=NCS + [H],372.7
C-C,[CH2]CO + [CH]=NCS,393.7
C-H,O[CH]CC=NCS + [H],395.9
C-O,[OH] + [CH2]CC=NCS,407.9
C-H,OCC[C]=NCS + [H],409.2
O-H,[O]CCC=NCS + [H],453.5

OCCN=CCBr

bond,radicals formed,bond dissociation enthalpy (kJ/mol)
C-Br,[CH2]C=NCCO + [Br],244.7
C-C,[CH2]O + [CH2]N=CCBr,316.9
C-N,[CH2]CO + [N]=CCBr,329.5
C-H,OC[CH]N=CCBr + [H],356.4
C-H,OCCN=C[CH]Br + [H],370.6
C-C,[CH]=NCCO + [CH2]Br,374.7
C-H,O[CH]CN=CCBr + [H],397.7
C-O,[OH] + [CH2]CN=CCBr,402.1
C-H,OCCN=[C]CBr + [H],416.1
O-H,[O]CCN=CCBr + [H],444.6

OCCN=CCF

bond,radicals formed,bond dissociation enthalpy (kJ/mol)
C-C,[CH2]O + [CH2]N=CCF,319.4
C-N,[CH2]CO + [N]=CCF,327.0
C-H,OC[CH]N=CCF + [H],360.6
C-H,OCCN=C[CH]F + [H],364.4
C-C,[CH]=NCCO + [CH2]F,377.4
C-H,O[CH]CN=CCF + [H],397.8
C-O,[OH] + [CH2]CN=CCF,401.9
C-H,OCCN=[C]CF + [H],409.6
C-F,[CH2]C=NCCO + [F],413.6
O-H,[O]CCN=CCF + [H],444.4

OCCN=CCS

bond,radicals formed,bond dissociation enthalpy (kJ/mol)
C-S,[CH2]C=NCCO + [SH],265.9
C-C,[CH2]O + [CH2]N=CCS,320.0
C-N,[CH2]CO + [N]=CCS,326.8
C-H,OCCN=C[CH]S + [H],352.8
C-C,[CH]=NCCO + [CH2]S,354.1
C-H,OC[CH]N=CCS + [H],360.7
S-H,OCCN=CC[S] + [H],367.0
C-H,O[CH]CN=CCS + [H],397.3
C-O,[OH] + [CH2]CN=CCS,402.4
C-H,OCCN=[C]CS + [H],411.1
O-H,[O]CCN=CCS + [H],444.9

OCN=CCBr

bond,radicals formed,bond dissociation enthalpy (kJ/mol)
C-Br,[CH2]C=NCO + [Br],244.9
C-H,O[CH]N=CCBr + [H],316.3
C-N,[CH2]O + [N]=CCBr,318.3
C-O,[OH] + [CH2]N=CCBr,350.5
C-H,OCN=C[CH]Br + [H],371.0
C-C,[CH]=NCO + [CH2]Br,374.3
C-H,OCN=[C]CBr + [H],415.7
O-H,[O]CN=CCBr + [H],435.6